Calculated reaction thermochemistry (gas phase, 298.15 K, ±0.7 kcal/mol)

{"reaction": "O=C(C[SiH3])C(=O)CBr + C (methane) -> CC(=O)C(=O)CBr + C[SiH3]", "type": "exchange of groups with methane", "heat_of_reaction_kcal_per_mol": 2.2, "gibbs_energy_of_reaction_kcal_per_mol": 0.4}
{"reaction": "O=C(C[SiH3])C(=O)CBr + C#N (hydrogen cyanide) -> N#CC(O)(C[SiH3])C(=O)CBr", "type": "addition of hydrogen cyanide to the carbonyl group", "heat_of_reaction_kcal_per_mol": -8.5, "gibbs_energy_of_reaction_kcal_per_mol": 2.7}
{"reaction": "O=C(C[SiH3])C(=O)CBr + [H][H] (hydrogen) -> O=C(C[SiH3])C(O)CBr", "type": "hydrogenation of the C=O bond", "heat_of_reaction_kcal_per_mol": -20.9, "gibbs_energy_of_reaction_kcal_per_mol": -11.8}
{"reaction": "O=C(C[SiH3])C(=O)CBr + CN (methylamine) -> CN=C(CBr)C(=O)C[SiH3] + O (water)", "type": "imine formation with methylamine", "heat_of_reaction_kcal_per_mol": -5.9, "gibbs_energy_of_reaction_kcal_per_mol": -4.8}
{"reaction": "O=C(C[SiH3])C(=O)CBr + CO (methanol) -> COC(O)(C[SiH3])C(=O)CBr", "type": "addition of methanol to the carbonyl group", "heat_of_reaction_kcal_per_mol": -9.4, "gibbs_energy_of_reaction_kcal_per_mol": 3.5}
{"reaction": "O=C(C[SiH3])C(=O)CBr + ClCl (chlorine) -> O=C(CBr)C(=O)C([SiH3])Cl + Cl (hydrogen chloride)", "type": "chlorination of a saturated carbon", "heat_of_reaction_kcal_per_mol": -23.2, "gibbs_energy_of_reaction_kcal_per_mol": -22.3}
{"reaction": "O=C(C[SiH3])C(=O)CBr + Cl (hydrogen chloride) -> O=C(C[SiH3])C(=O)CCl + Br (hydrogen bromide)", "type": "exchange of bromine for chlorine", "heat_of_reaction_kcal_per_mol": 3.2, "gibbs_energy_of_reaction_kcal_per_mol": 3.0}
{"reaction": "O=C(C[SiH3])C(=O)CBr + O (water) -> O=C(C[SiH3])C(O)(O)CBr", "type": "hydration of the carbonyl group", "heat_of_reaction_kcal_per_mol": -10.0, "gibbs_energy_of_reaction_kcal_per_mol": 2.2}
{"reaction": "NCCC=CCc1ccccc1 + ClCl (chlorine) -> NCCC=CCc1cccc(Cl)c1 + Cl (hydrogen chloride)", "type": "chlorination of the aromatic ring", "heat_of_reaction_kcal_per_mol": -29.2, "gibbs_energy_of_reaction_kcal_per_mol": -28.7}
{"reaction": "NCCC=CCc1ccccc1 + C (methane) -> CC=CCc1ccccc1 + CCN (ethylamine)", "type": "exchange of groups with methane", "heat_of_reaction_kcal_per_mol": 3.5, "gibbs_energy_of_reaction_kcal_per_mol": 0.9}
{"reaction": "NCCC=CCc1ccccc1 + ClCl (chlorine) -> NCC(Cl)C=CCc1ccccc1 + Cl (hydrogen chloride)", "type": "chlorination of a saturated carbon", "heat_of_reaction_kcal_per_mol": -31.2, "gibbs_energy_of_reaction_kcal_per_mol": -30.4}
{"reaction": "NCCC=CCc1ccccc1 + O (water) -> NCCCC(O)Cc1ccccc1", "type": "addition of water to the C=C bond", "heat_of_reaction_kcal_per_mol": -12.4, "gibbs_energy_of_reaction_kcal_per_mol": -0.2}
{"reaction": "NCCC=CCc1ccccc1 + BrBr (bromine) -> NCCC(Br)C(Br)Cc1ccccc1", "type": "addition of bromine to the C=C bond", "heat_of_reaction_kcal_per_mol": -28.8, "gibbs_energy_of_reaction_kcal_per_mol": -16.3}
{"reaction": "NCCC=CCc1ccccc1 + Cl (hydrogen chloride) -> NCCC(Cl)CCc1ccccc1", "type": "addition of hydrogen chloride to the C=C bond", "heat_of_reaction_kcal_per_mol": -16.5, "gibbs_energy_of_reaction_kcal_per_mol": -5.3}
{"reaction": "NCCC=CCc1ccccc1 + C=CC=C (1,3-butadiene) -> NCCC1CC=CCC1Cc1ccccc1", "type": "Diels-Alder reaction with 1,3-butadiene", "heat_of_reaction_kcal_per_mol": -37.7, "gibbs_energy_of_reaction_kcal_per_mol": -22.4}
{"reaction": "NCCC=CCc1ccccc1 + Cl (hydrogen chloride) -> NCCCC(Cl)Cc1ccccc1", "type": "addition of hydrogen chloride to the C=C bond", "heat_of_reaction_kcal_per_mol": -14.9, "gibbs_energy_of_reaction_kcal_per_mol": -3.7}
{"reaction": "C#CC1COC(c2ccccc2)C1 + ClCl (chlorine) -> C#CC1COC(Cl)(c2ccccc2)C1 + Cl (hydrogen chloride)", "type": "chlorination of a saturated carbon", "heat_of_reaction_kcal_per_mol": -34.5, "gibbs_energy_of_reaction_kcal_per_mol": -33.8}
{"reaction": "C#CC1COC(c2ccccc2)C1 + O[N+](=O)[O-] (nitric acid) -> C#CC1COC(c2ccc([N+](=O)[O-])cc2)C1 + O (water)", "type": "nitration of the aromatic ring with nitric acid", "heat_of_reaction_kcal_per_mol": -30.8, "gibbs_energy_of_reaction_kcal_per_mol": -29.3}
{"reaction": "C#CC1COC(c2ccccc2)C1 + ClCl (chlorine) -> C#CC1(Cl)COC(c2ccccc2)C1 + Cl (hydrogen chloride)", "type": "chlorination of a saturated carbon", "heat_of_reaction_kcal_per_mol": -28.0, "gibbs_energy_of_reaction_kcal_per_mol": -27.2}
{"reaction": "C#CC1COC(c2ccccc2)C1 + [H][H] (hydrogen) -> C=CC1COC(c2ccccc2)C1", "type": "hydrogenation of the C#C bond to C=C", "heat_of_reaction_kcal_per_mol": -40.9, "gibbs_energy_of_reaction_kcal_per_mol": -32.0}
{"reaction": "C#CC1COC(c2ccccc2)C1 + ClCl (chlorine) -> C#CC1COC(c2ccccc2Cl)C1 + Cl (hydrogen chloride)", "type": "chlorination of the aromatic ring", "heat_of_reaction_kcal_per_mol": -30.1, "gibbs_energy_of_reaction_kcal_per_mol": -29.3}
{"reaction": "C#CC1COC(c2ccccc2)C1 + C (methane) -> C#C (acetylene) + CC1COC(c2ccccc2)C1", "type": "exchange of groups with methane", "heat_of_reaction_kcal_per_mol": 6.3, "gibbs_energy_of_reaction_kcal_per_mol": 6.3}
{"reaction": "C#CC1COC(c2ccccc2)C1 + ClCl (chlorine) -> C#CC1COC(c2cccc(Cl)c2)C1 + Cl (hydrogen chloride)", "type": "chlorination of the aromatic ring", "heat_of_reaction_kcal_per_mol": -29.7, "gibbs_energy_of_reaction_kcal_per_mol": -28.9}
{"reaction": "C#CC1COC(c2ccccc2)C1 + O[N+](=O)[O-] (nitric acid) -> C#CC1COC(c2ccccc2[N+](=O)[O-])C1 + O (water)", "type": "nitration of the aromatic ring with nitric acid", "heat_of_reaction_kcal_per_mol": -28.6, "gibbs_energy_of_reaction_kcal_per_mol": -26.7}